# Torsional energies of CC[C@@H](Br)[S@@](C)=O, calculated (isolated molecules, the rest relaxed at each angle, atoms numbered as in the SMILES, hydrogens last, from a machine-learned potential, ±0.4 kJ/mol)

C1-C2-C3-Br4 angle (degrees): relative energy (kJ/mol)
0: 21.1
30: 10.7
60: 0.0
90: 6.4
120: 13.9
150: 4.9
180: 1.3
210: 13.4
240: 23.6
270: 11.7
300: 3.7
330: 11.8